# Effects of one substituent (computed, gas phase, 298.15 K, ±2 kJ/mol)

## Bond dissociation enthalpy

substituent	molecule	product	bond dissociation enthalpy (kJ/mol)
H	C=CCC=O	C=C[CH]C=O + [H]	333.6
methoxymethyl	C=CCC(=O)COC	C=C[CH]C(=O)COC + [H]	335.4
ethyl	C=CCC(=O)CC	C=C[CH]C(=O)CC + [H]	336.7
benzyl	C=CCC(=O)Cc1ccccc1	C=C[CH]C(=O)Cc1ccccc1 + [H]	337.1
methylthio	C=CCC(=O)SC	C=C[CH]C(=O)SC + [H]	337.9
bromo	C=CCC(=O)Br	C=C[CH]C(=O)Br + [H]	339.8
phenoxy	C=CCC(=O)Oc1ccccc1	C=C[CH]C(=O)Oc1ccccc1 + [H]	340.6
2-hydroxyethyl	C=CCC(=O)CCO	C=C[CH]C(=O)CCO + [H]	346.5

substituent	molecule	product	bond dissociation enthalpy (kJ/mol)
isopropyl	CC(C)c1cccc(C(=O)NCS(C)(=O)=O)c1	CC(C)c1[c]ccc(C(=O)NCS(C)(=O)=O)c1 + [H]	469.9
methylthio	CSc1cccc(C(=O)NCS(C)(=O)=O)c1	CSc1[c]ccc(C(=O)NCS(C)(=O)=O)c1 + [H]	472.9
H	CS(=O)(=O)CNC(=O)c1ccccc1	CS(=O)(=O)CNC(=O)c1cc[c]cc1 + [H]	473.0
formyl	CS(=O)(=O)CNC(=O)c1cccc(C=O)c1	CS(=O)(=O)CNC(=O)c1cc[c]c(C=O)c1 + [H]	475.9
carboxy	CS(=O)(=O)CNC(=O)c1cccc(C(=O)O)c1	CS(=O)(=O)CNC(=O)c1cc[c]c(C(=O)O)c1 + [H]	478.1
trifluoromethyl	CS(=O)(=O)CNC(=O)c1cccc(C(F)(F)F)c1	CS(=O)(=O)CNC(=O)c1cc[c]c(C(F)(F)F)c1 + [H]	478.8
chloro	CS(=O)(=O)CNC(=O)c1cccc(Cl)c1	CS(=O)(=O)CNC(=O)c1cc[c]c(Cl)c1 + [H]	480.5
fluoro	CS(=O)(=O)CNC(=O)c1cccc(F)c1	CS(=O)(=O)CNC(=O)c1cc[c]c(F)c1 + [H]	483.9

## Proton affinity

substituent	molecule	product	proton affinity (kJ/mol)
cyano	N#Cc1ccc(Br)nn1	N#Cc1ccc(Br)n[nH+]1	841.8
nitro	O=[N+]([O-])c1ccc(Br)nn1	O=[N+]([O-])c1ccc(Br)n[nH+]1	842.6
fluoro	Fc1ccc(Br)nn1	Fc1ccc(Br)n[nH+]1	858.2
carboxy	O=C(O)c1ccc(Br)nn1	O=C(O)c1ccc(Br)n[nH+]1	880.2
acetyl	CC(=O)c1ccc(Br)nn1	CC(=O)c1ccc(Br)n[nH+]1	890.5
methoxy	COc1ccc(Br)nn1	COc1ccc(Br)n[nH+]1	905.2
ethyl	CCc1ccc(Br)nn1	CCc1ccc(Br)n[nH+]1	923.1
tert-butyl	CC(C)(C)c1ccc(Br)nn1	CC(C)(C)c1ccc(Br)n[nH+]1	935.7